Calculated positions (Å), relaxed molecules. Atoms in the order of the SMILES, hydrogens last

25
C10H10N2O3
N -0.244 5.841 -0.786
C -0.297 4.691 -0.652
C -0.362 3.268 -0.486
C -1.028 2.725 0.613
C -1.085 1.347 0.775
C -0.484 0.507 -0.159
C -0.501 -1.000 0.031
O -0.566 -1.666 -1.217
O -1.589 -1.322 0.832
C 0.820 -1.472 0.650
C 0.793 -2.969 0.869
N 1.873 -3.657 0.445
O -0.147 -3.515 1.432
C 0.177 1.054 -1.258
C 0.242 2.430 -1.425
H -1.497 3.383 1.332
H -1.606 0.916 1.615
H -1.467 -1.559 -1.537
H -1.415 -2.216 1.179
H 0.943 -0.986 1.617
H 1.644 -1.172 0.004
H 2.567 -3.228 -0.135
H 1.853 -4.658 0.524
H 0.627 0.398 -1.988
H 0.750 2.858 -2.276

Bonds of each atom but hydrogen, with their lengths:
N1: C2 1.159
C2: N1 1.159, C3 1.434
C3: C2 1.434, C4 1.395, C15 1.396
C4: C3 1.395, C5 1.389, H16 1.082
C5: C4 1.389, C6 1.393, H17 1.078
C6: C5 1.393, C7 1.519, C14 1.394
C7: C6 1.519, O8 1.416, O9 1.389, C10 1.533
O8: C7 1.416, H18 0.962
O9: C7 1.389, H19 0.975
C10: C7 1.533, C11 1.513, H20 1.089, H21 1.089
C11: C10 1.513, N12 1.349, O13 1.224
N12: C11 1.349, H22 1.001, H23 1.004
O13: C11 1.224
C14: C6 1.394, C15 1.388, H24 1.080
C15: C3 1.396, C14 1.388, H25 1.080

Double bond: C11=O13
Triple bond: N1#C2
Aromatic bonds: C3:C4, C3:C15, C4:C5, C5:C6, C6:C14, C14:C15

SMILES: N#Cc1ccc(C(O)(O)CC(N)=O)cc1

---

21
C4H11O5P
C -0.399 2.004 -1.663
C -1.207 1.288 -0.593
C -0.353 0.403 0.289
C -1.162 -0.233 1.403
O -0.414 -1.183 2.152
O 0.216 -0.623 -0.545
P 1.470 -1.442 -0.029
O 2.232 -0.730 0.997
O 0.924 -2.867 0.335
O 2.256 -1.790 -1.344
H 0.367 2.636 -1.214
H -1.040 2.637 -2.274
H 0.093 1.287 -2.318
H -1.709 2.016 0.049
H -1.983 0.673 -1.051
H 0.473 0.978 0.718
H -1.549 0.555 2.053
H -2.005 -0.779 0.981
H 0.432 -0.786 2.393
H 0.293 -2.768 1.063
H 3.065 -1.275 -1.400

Bonds of each atom but hydrogen, with their lengths:
C1: C2 1.520, H11 1.090, H12 1.089, H13 1.089
C2: C1 1.520, C3 1.513, H14 1.093, H15 1.091
C3: C2 1.513, C4 1.517, O6 1.439, H16 1.094
C4: C3 1.517, O5 1.422, H17 1.092, H18 1.089
O5: C4 1.422, H19 0.965
O6: C3 1.439, P7 1.584
P7: O6 1.584, O8 1.463, O9 1.569, O10 1.571
O8: P7 1.463
O9: P7 1.569, H20 0.968
O10: P7 1.571, H21 0.961

Double bond: P7=O8

SMILES: CC[C@@H](CO)OP(=O)(O)O

---

21
C6H9NO4S
C 0.945 -1.374 -1.186
S 1.232 0.350 -1.626
O 0.762 0.476 -3.030
C -0.131 1.132 -0.648
C -1.482 0.764 -1.247
O -2.001 -0.310 -0.432
C -1.366 -0.370 0.744
O -1.647 -1.172 1.594
C -0.297 0.713 0.805
C 0.987 0.377 1.555
N 0.842 -0.442 2.612
O 2.039 0.879 1.208
H -0.071 -1.657 -1.452
H 1.152 -1.554 -0.133
H 1.653 -1.935 -1.790
H 0.084 2.192 -0.759
H -2.185 1.594 -1.198
H -1.395 0.410 -2.271
H -0.754 1.539 1.361
H 1.665 -0.685 3.135
H -0.031 -0.927 2.757

Bonds of each atom but hydrogen, with their lengths:
C1: S2 1.802, H13 1.088, H14 1.088, H15 1.087
S2: C1 1.802, O3 1.486, C4 1.851
O3: S2 1.486
C4: S2 1.851, C5 1.523, C9 1.521, H16 1.087
C5: C4 1.523, O6 1.445, H17 1.089, H18 1.087
O6: C5 1.445, C7 1.338
C7: O6 1.338, O8 1.202, C9 1.523
O8: C7 1.202
C9: C4 1.521, C7 1.523, C10 1.524, H19 1.096
C10: C9 1.524, N11 1.345, O12 1.216
N11: C10 1.345, H20 1.005, H21 1.009
O12: C10 1.216

Double bonds: S2=O3, C7=O8, C10=O12

SMILES: C[S@@](=O)[C@H]1COC(=O)[C@H]1C(N)=O

---

16
C5H6F3NO
N 0.439 0.893 1.707
C -0.714 0.603 0.892
C -1.269 1.886 0.298
O -0.916 2.982 0.653
C -0.432 -0.365 -0.226
C 0.782 -0.819 -0.507
C 1.040 -1.776 -1.618
F 1.625 -2.894 -1.165
F 1.868 -1.251 -2.531
F -0.072 -2.148 -2.260
H 0.400 1.856 2.016
H 0.485 0.290 2.514
H -1.563 0.189 1.460
H -2.039 1.755 -0.480
H -1.282 -0.691 -0.814
H 1.647 -0.509 0.060

Bonds of each atom but hydrogen, with their lengths:
N1: C2 1.441, H11 1.012, H12 1.008
C2: N1 1.441, C3 1.519, C5 1.505, H13 1.102
C3: C2 1.519, O4 1.205, H14 1.102
O4: C3 1.205
C5: C2 1.505, C6 1.326, H15 1.084
C6: C5 1.326, C7 1.489, H16 1.080
C7: C6 1.489, F8 1.341, F9 1.340, F10 1.337
F8: C7 1.341
F9: C7 1.340
F10: C7 1.337

Double bonds: C3=O4, C5=C6

SMILES: N[C@@H](C=O)/C=C/C(F)(F)F